Conformers, calculated (gas phase, atoms numbered as in the SMILES, hydrogens last, from a machine-learned potential, ±0.4 kJ/mol)

O=S(=O)(Nc1ccc2ncncc2c1)[C@]12CCCC[C@@H]1CCC2

conformer: shape | energy above the lowest (kJ/mol)
- 1: O1-S2-N4-C5 -41°; S2-N4-C5-C6 -139°; O1-S2-C15-C16 58°; S2 on C15 axial; C23 on C15 equatorial; C21 on C20 equatorial | 0.0
- 2: O1-S2-N4-C5 175°; S2-N4-C5-C6 129°; O1-S2-C15-C16 63°; S2 on C15 axial; C23 on C15 equatorial; C21 on C20 equatorial | 0.6
- 3: O1-S2-N4-C5 -34°; S2-N4-C5-C6 23°; O1-S2-C15-C16 -45°; S2 on C15 axial; C23 on C15 equatorial; C21 on C20 equatorial | 6.6
- 4: O1-S2-N4-C5 160°; S2-N4-C5-C6 -27°; O1-S2-C15-C16 -56°; S2 on C15 axial; C23 on C15 equatorial; C21 on C20 equatorial | 8.4

O=S(=O)(Nc1ccc2nnccc2c1)[C@H]1CCCCS1

- 1: O1-S2-N4-C5 -172°; S2-N4-C5-C6 135°; O1-S2-C15-C16 -75°; S2 on C15 axial | 0.0
- 2: O1-S2-N4-C5 -179°; S2-N4-C5-C6 -127°; O1-S2-C15-C16 176°; S2 on C15 equatorial | 15.9
- 3: O1-S2-N4-C5 -46°; S2-N4-C5-C6 -127°; O1-S2-C15-C16 46°; S2 on C15 equatorial | 16.0
- 4: O1-S2-N4-C5 146°; S2-N4-C5-C6 -160°; O1-S2-C15-C16 38°; S2 on C15 axial | 16.5
- 5: O1-S2-N4-C5 57°; S2-N4-C5-C6 -63°; O1-S2-C15-C16 65° | 17.4